Calculated conformers (gas phase, atoms numbered as in the SMILES, hydrogens last, machine-learned potential, ±0.1 kcal/mol)

**C[S@@](=O)[C@@H](c1ccccc1)[C@@H]1CO1**

| conformer | shape | energy above the lowest (kcal/mol) |
| --- | --- | --- |
| 1 | C1-S2-C4-C5 174°; S2-C4-C5-C6 -117°; S2-C4-C11-C12 159° | 0.00 |
| 2 | C1-S2-C4-C5 60°; S2-C4-C5-C6 65°; S2-C4-C11-C12 30° | 0.49 |
| 3 | C1-S2-C4-C5 -51°; S2-C4-C5-C6 109°; S2-C4-C11-C12 143° | 1.78 |
| 4 | C1-S2-C4-C5 67°; S2-C4-C5-C6 -116°; S2-C4-C11-C12 163° | 2.74 |

**C[S@@](=O)[C@@H](c1ccccc1)[C@H]1CO1**

| conformer | shape | energy above the lowest (kcal/mol) |
| --- | --- | --- |
| 1 | C1-S2-C4-C5 64°; S2-C4-C5-C6 57°; S2-C4-C11-C12 -151° | 0.00 |
| 2 | C1-S2-C4-C5 61°; S2-C4-C5-C6 59°; S2-C4-C11-C12 81° | 0.58 |
| 3 | C1-S2-C4-C5 -58°; S2-C4-C5-C6 92°; S2-C4-C11-C12 -154° | 1.54 |
| 4 | C1-S2-C4-C5 -51°; S2-C4-C5-C6 112°; S2-C4-C11-C12 87° | 2.51 |

**C[S@@](=O)[C@H](c1ccccc1)[C@@H]1CO1**

| conformer | shape | energy above the lowest (kcal/mol) |
| --- | --- | --- |
| 1 | C1-S2-C4-C5 72°; S2-C4-C5-C6 93°; S2-C4-C11-C12 160° | 0.00 |
| 2 | C1-S2-C4-C5 -49°; S2-C4-C5-C6 115°; S2-C4-C11-C12 -81° | 0.06 |
| 3 | C1-S2-C4-C5 67°; S2-C4-C5-C6 -119°; S2-C4-C11-C12 -81° | 0.93 |
| 4 | C1-S2-C4-C5 -54°; S2-C4-C5-C6 116°; S2-C4-C11-C12 159° | 1.35 |
| 5 | C1-S2-C4-C5 -153°; S2-C4-C5-C6 87°; S2-C4-C11-C12 35° | 2.22 |

**C[S@@](=O)[C@@H](c1ccccc1)S(C)(=O)=O**

| conformer | shape | energy above the lowest (kcal/mol) |
| --- | --- | --- |
| 1 | C1-S2-C4-C5 66°; S2-C4-C5-C6 55°; S2-C4-S11-C12 71° | 0.00 |
| 2 | C1-S2-C4-C5 163°; S2-C4-C5-C6 -141°; S2-C4-S11-C12 -67° | 0.73 |
| 3 | C1-S2-C4-C5 -53°; S2-C4-C5-C6 -83°; S2-C4-S11-C12 175° | 1.70 |
| 4 | C1-S2-C4-C5 -44°; S2-C4-C5-C6 -79°; S2-C4-S11-C12 65° | 1.75 |
| 5 | C1-S2-C4-C5 -163°; S2-C4-C5-C6 68°; S2-C4-S11-C12 -167° | 3.85 |

**C[S@@](=O)[C@H](c1ccccc1)S(C)(=O)=O**

| conformer | shape | energy above the lowest (kcal/mol) |
| --- | --- | --- |
| 1 | C1-S2-C4-C5 -50°; S2-C4-C5-C6 134°; S2-C4-S11-C12 74° | 0.00 |
| 2 | C1-S2-C4-C5 -178°; S2-C4-C5-C6 118°; S2-C4-S11-C12 163° | 1.20 |
| 3 | C1-S2-C4-C5 -77°; S2-C4-C5-C6 114°; S2-C4-S11-C12 174° | 2.32 |
| 4 | C1-S2-C4-C5 -51°; S2-C4-C5-C6 -57°; S2-C4-S11-C12 -38° | 3.54 |
| 5 | C1-S2-C4-C5 106°; S2-C4-C5-C6 -71°; S2-C4-S11-C12 -169° | 4.46 |

**C[S@@](=O)[C@H](c1ccccc1)c1ccc(C#N)cc1**

| conformer | shape | energy above the lowest (kcal/mol) |
| --- | --- | --- |
| 1 | C1-S2-C4-C5 -58°; S2-C4-C5-C6 -70°; S2-C4-C11-C12 43° | 0.00 |
| 2 | C1-S2-C4-C5 -170°; S2-C4-C5-C6 73°; S2-C4-C11-C12 -128° | 0.61 |
| 3 | C1-S2-C4-C5 82°; S2-C4-C5-C6 -5°; S2-C4-C11-C12 103° | 1.33 |
| 4 | C1-S2-C4-C5 -174°; S2-C4-C5-C6 -41°; S2-C4-C11-C12 66° | 1.41 |
| 5 | C1-S2-C4-C5 89°; S2-C4-C5-C6 -23°; S2-C4-C11-C12 107° | 1.41 |